Bond dissociation enthalpy by substituent, computed (isolated molecules, 298.15 K, ±2 kJ/mol)

substituent	molecule	product	bond dissociation enthalpy (kJ/mol)
hydroxymethyl	CN(C)C(=O)CCC(=O)CO	[CH2]CC(=O)N(C)C + O=[C]CO	376
cyanomethyl	CN(C)C(=O)CCC(=O)CC#N	[CH2]CC(=O)N(C)C + N#CC[C]=O	380
acetyl	CC(=O)C(=O)CCC(=O)N(C)C	CC(=O)[C]=O + [CH2]CC(=O)N(C)C	365
4-cyanophenyl	CN(C)C(=O)CCC(=O)c1ccc(C#N)cc1	[CH2]CC(=O)N(C)C + N#Cc1ccc([C]=O)cc1	367
H	CN(C)C(=O)CCC=O	[CH2]CC(=O)N(C)C + [CH]=O	357
methyl	CC(=O)CCC(=O)N(C)C	C[C]=O + [CH2]CC(=O)N(C)C	361

substituent	molecule	product	bond dissociation enthalpy (kJ/mol)
acetoxy	CC(=O)OC1CCN([N+](=O)[O-])C1	CC(=O)OC1C[CH]N([N+](=O)[O-])C1 + [H]	389
nitro	O=[N+]([O-])C1CCN([N+](=O)[O-])C1	O=[N+]([O-])C1C[CH]N([N+](=O)[O-])C1 + [H]	393
methylsulfonyl	CS(=O)(=O)C1CCN([N+](=O)[O-])C1	CS(=O)(=O)C1C[CH]N([N+](=O)[O-])C1 + [H]	386
methylthio	CSC1CCN([N+](=O)[O-])C1	CSC1C[CH]N([N+](=O)[O-])C1 + [H]	387
methyl	CC1CCN([N+](=O)[O-])C1	CC1C[CH]N([N+](=O)[O-])C1 + [H]	386
H	O=[N+]([O-])N1CCCC1	O=[N+]([O-])N1[CH]CCC1 + [H]	385
fluoro	O=[N+]([O-])N1CCC(F)C1	O=[N+]([O-])N1[CH]CC(F)C1 + [H]	390
methoxycarbonyl	COC(=O)C1CCN([N+](=O)[O-])C1	COC(=O)C1C[CH]N([N+](=O)[O-])C1 + [H]	388
formyl	O=CC1CCN([N+](=O)[O-])C1	O=CC1C[CH]N([N+](=O)[O-])C1 + [H]	389
dimethylamino	CN(C)C1CCN([N+](=O)[O-])C1	CN(C)C1C[CH]N([N+](=O)[O-])C1 + [H]	385
phenyl	O=[N+]([O-])N1CCC(c2ccccc2)C1	O=[N+]([O-])N1[CH]CC(c2ccccc2)C1 + [H]	386
hydroxy	O=[N+]([O-])N1CCC(O)C1	O=[N+]([O-])N1[CH]CC(O)C1 + [H]	390
trifluoromethyl	O=[N+]([O-])N1CCC(C(F)(F)F)C1	O=[N+]([O-])N1[CH]CC(C(F)(F)F)C1 + [H]	388
bromo	O=[N+]([O-])N1CCC(Br)C1	O=[N+]([O-])N1[CH]CC(Br)C1 + [H]	389
isopropyl	CC(C)C1CCN([N+](=O)[O-])C1	CC(C)C1C[CH]N([N+](=O)[O-])C1 + [H]	385
acetyl	CC(=O)C1CCN([N+](=O)[O-])C1	CC(=O)C1C[CH]N([N+](=O)[O-])C1 + [H]	385
ethynyl	C#CC1CCN([N+](=O)[O-])C1	C#CC1C[CH]N([N+](=O)[O-])C1 + [H]	387
carbamoyl	NC(=O)C1CCN([N+](=O)[O-])C1	NC(=O)C1C[CH]N([N+](=O)[O-])C1 + [H]	387
aminomethyl	NCC1CCN([N+](=O)[O-])C1	NCC1C[CH]N([N+](=O)[O-])C1 + [H]	384
hydroxymethyl	O=[N+]([O-])N1CCC(CO)C1	O=[N+]([O-])N1[CH]CC(CO)C1 + [H]	385